# Computed dissociation curves (gas phase, molecules kept rigid in the shapes that they have in contact, zero with the same shapes far apart, ±0.4 kJ/mol)

## CC(C)(N)O and Clc1ccccc1, H···C

distance (Å)	interaction energy (kJ/mol)
2.06	-7
2.26	-15
2.46	-16
2.66	-15
2.86	-13
3.16	-10
3.46	-8
3.96	-5
4.46	-3
5.46	-1
6.46	-1
8.46	0

## C[C@@H]1CC1=O and C=C, C···C

distance (Å)	interaction energy (kJ/mol)
3.01	-6
3.21	-11
3.41	-12
3.61	-11
3.81	-10
4.11	-8
4.41	-6
4.91	-3
5.41	-2
6.41	-1
7.41	0
9.41	0

## C/C=C/C(F)F and CNC(C)=O, C···O

distance (Å)	interaction energy (kJ/mol)
2.77	-16
2.97	-26
3.17	-28
3.37	-26
3.57	-24
3.87	-19
4.17	-15
4.67	-10
5.17	-7
6.17	-3
7.17	-2
9.17	-1